## Torsional energies of C[P@@H]C(C)=O (computed, gas phase, the rest relaxed at each angle, atoms numbered as in the SMILES, hydrogens last, ±0.4 kJ/mol)

C1-P2-C3-C4 angle (degrees): relative energy (kJ/mol)
-120: 18
-60: 9
0: 14
60: 21
120: 6
180: 2